**Proton affinities, calculated (gas phase, 298.15 K, ±2 kJ/mol)**

NC1CC(=O)N(N)C1:

| ion formed | atom | proton affinity (kJ/mol) |
| --- | --- | --- |
| NC1CC(=[OH+])N(N)C1 | O | 921.6 |
| NN1CC([NH3+])CC1=O | N | 890.4 |
| NC1CC(=O)N([NH3+])C1 | N | 880.2 |

O=C(O)CC(O)C(O)F:

| ion formed | atom | proton affinity (kJ/mol) |
| --- | --- | --- |
| OC(=[OH+])CC(O)C(O)F | O | 848.7 |

COC(=O)c1ccc2c(F)c[nH]c2c1:

| ion formed | atom | proton affinity (kJ/mol) |
| --- | --- | --- |
| COC(=[OH+])c1ccc2c(F)c[nH]c2c1 | O | 869.6 |

O=CCOB(O)O:

| ion formed | atom | proton affinity (kJ/mol) |
| --- | --- | --- |
| OB(O)OCC=[OH+] | O | 804.2 |
| O=CC[OH+]B(O)O | O | 796.8 |
| O=CCOB(O)[OH2+] | O | 770.3 |

c1cc2n[nH]cc2nn1:

| ion formed | atom | proton affinity (kJ/mol) |
| --- | --- | --- |
| c1cc2n[nH]cc2n[nH+]1 | N | 942.2 |
| c1cc2n[nH]cc2[nH+]n1 | N | 919.4 |
| c1cc2[nH+][nH]cc2nn1 | N | 863.1 |

COC(=O)c1nc(CO)cs1:

| ion formed | atom | proton affinity (kJ/mol) |
| --- | --- | --- |
| COC(=O)c1[nH+]c(CO)cs1 | N | 928.8 |
| COC(=[OH+])c1nc(CO)cs1 | O | 856.3 |
| C[OH+]C(=O)c1nc(CO)cs1 | O | 789.0 |